**Calculated bond lengths and angles (gas phase, atoms numbered as in the SMILES, hydrogens last)**

**O[C@H]1CCC[C@H](N[C@@H]2CCc3cnccc3C2)CC1**

bond,length (Å)
O1-C2,1.429
C2-C3,1.519
C3-C4,1.528
C4-C5,1.530
C5-C6,1.531
C6-N7,1.466
N7-C8,1.458
C8-C9,1.521
C9-C10,1.522
C10-C11,1.507
C11:C12,1.397
C12:N13,1.331
N13:C14,1.338
C14:C15,1.385
C15:C16,1.395
C16-C17,1.508
C6-C18,1.527
C18-C19,1.528
C19-C2,1.528
C17-C8,1.530
C16:C11,1.394

angle,value (degrees)
O1-C2-C3,106.3
O1-C2-C19,111.0
C3-C2-C19,115.3
C2-C3-C4,116.4
C3-C4-C5,112.8
C4-C5-C6,115.3
C5-C6-N7,109.3
C5-C6-C18,113.9
N7-C6-C18,108.0
C6-N7-C8,116.6
N7-C8-C9,109.1
N7-C8-C17,114.2
C9-C8-C17,109.3
C8-C9-C10,110.6

**O[C@H]1CCC[C@@H](N[C@@H]2CCc3cnccc3C2)CC1**

bond,length (Å)
O1-C2,1.425
C2-C3,1.517
C3-C4,1.527
C4-C5,1.530
C5-C6,1.530
C6-N7,1.465
N7-C8,1.458
C8-C9,1.528
C9-C10,1.524
C10-C11,1.507
C11:C12,1.396
C12:N13,1.331
N13:C14,1.338
C14:C15,1.385
C15:C16,1.394
C16-C17,1.505
C6-C18,1.528
C18-C19,1.528
C19-C2,1.524
C17-C8,1.522
C16:C11,1.394

angle,value (degrees)
O1-C2-C3,105.1
O1-C2-C19,111.1
C3-C2-C19,114.9
C2-C3-C4,115.9
C3-C4-C5,113.3
C4-C5-C6,115.3
C5-C6-N7,109.4
C5-C6-C18,113.9
N7-C6-C18,107.7
C6-N7-C8,117.0
N7-C8-C9,115.6
N7-C8-C17,107.9
C9-C8-C17,109.3
C8-C9-C10,110.2